**Geometry and vibrations of C=CCC(=O)/N=C/c1ccco1, C9H9NO2 (computed, isolated molecules, Å, at the energy minimum)**

21
C9H9NO2
C 2.594 -3.830 0.047
C 1.484 -3.368 0.619
C 0.569 -2.384 -0.032
C 0.249 -1.197 0.842
O 0.517 -1.128 2.018
N -0.474 -0.192 0.147
C -0.219 1.007 0.517
C -0.909 2.129 -0.062
C -1.887 2.246 -1.006
C -2.148 3.638 -1.137
C -1.310 4.262 -0.266
O -0.548 3.364 0.396
H 3.226 -4.548 0.548
H 2.899 -3.500 -0.937
H 1.207 -3.701 1.610
H 0.972 -2.022 -0.979
H -0.396 -2.841 -0.274
H 0.527 1.228 1.282
H -2.347 1.428 -1.529
H -2.858 4.116 -1.788
H -1.146 5.293 -0.015

Vibrational wavenumbers, cm⁻¹: 30, 42, 76, 85, 106, 156, 207, 254, 314, 328, 405, 519, 560, 597, 608, 663, 692, 768, 801, 847, 898, 900, 903, 937, 948, 967, 982, 1017, 1020, 1030, 1112, 1119, 1160, 1183, 1238, 1248, 1274, 1322, 1355, 1384, 1436, 1444, 1471, 1516, 1622, 1662, 1700, 1761, 3030, 3084, 3087, 3144, 3181, 3239, 3264, 3277, 3292
Zero-point energy: 101.9 kcal/mol
Entropy at 298.15 K (vibrations below 60 cm^-1 counted as 60): 448.2 J/(mol K)
Rotational constants (GHz): 3.506, 0.338, 0.326